Bond strengths, calculated (gas phase, 298.15 K, from a machine-learned potential, ±1.9 kJ/mol)

C1=CC1C1CO1

bond,radicals formed,bond dissociation enthalpy (kJ/mol)
C-C,[CH]1C=C1 + [CH]1CO1,407.8
C-H,C1=C[C]1C1CO1 + [H],422.4
C-H,[CH]1OC1C1C=C1 + [H],432.2
C-H,C1=CC1[C]1CO1 + [H],432.5
C-H,[C]1=CC1C1CO1 + [H],452.6

CC(=O)c1cc[nH]n1

bond,radicals formed,bond dissociation enthalpy (kJ/mol)
C-C,[CH3] + O=[C]c1cc[nH]n1,366.2
C-H,[CH2]C(=O)c1cc[nH]n1 + [H],401.4
C-C,C[C]=O + [c]1cc[nH]n1,436.0
N-H,CC(=O)C1=N[N]C=C1 + [H],460.4
C-H,CC(=O)c1c[c][nH]n1 + [H],501.4
C-H,CC(=O)c1[c]c[nH]n1 + [H],511.2

C#CCSCC(C)C

bond,radicals formed,bond dissociation enthalpy (kJ/mol)
C-S,C#C[CH2] + CC(C)C[S],257.2
C-S,C#CC[S] + [CH2]C(C)C,317.8
C-C,C#CCS[CH2] + C[CH]C,342.5
C-H,C#C[CH]SCC(C)C + [H],350.0
C-C,C#CCSC[CH]C + [CH3],364.2
C-H,C#CCS[CH]C(C)C + [H],394.6
C-H,C#CCSC[C](C)C + [H],399.9
C-H,C#CCSCC([CH2])C + [H],425.5
C-C,[C]#C + [CH2]SCC(C)C,486.6
C-H,[C]#CCSCC(C)C + [H],557.5

CCCC(C)(C)C#N

bond,radicals formed,bond dissociation enthalpy (kJ/mol)
C-C,[CH2]CC + C[C](C)C#N,331.9
C-C,CCC[C](C)C#N + [CH3],333.9
C-C,[CH3] + [CH2]CC(C)(C)C#N,373.7
C-C,[CH2]C + [CH2]C(C)(C)C#N,378.5
C-H,C[CH]CC(C)(C)C#N + [H],412.3
C-H,CC[CH]C(C)(C)C#N + [H],418.9
C-H,[CH2]CCC(C)(C)C#N + [H],425.0
C-H,[CH2]C(C)(C#N)CCC + [H],433.3
C-C,CCC[C](C)C + [C]#N,496.3